Computed bonds broken and formed (isolated molecules, 298.15 K, bond dissociation enthalpies in kJ/mol, from a machine-learned potential, ±3 kJ/mol)

C=CCC(=O)c1cccc(CN)c1 + O (water) → C=CCC(=O)c1cccc(O)c1 + CN (methylamine)
Broken: C-C in C=CCC(=O)c1cccc(CN)c1 400.1, O-H in O (water) 496.4
Formed: C-O in C=CCC(=O)c1cccc(O)c1 468.7, C-H in CN (methylamine) 387.8
ΔH = 896.5 - 856.5 = 40.0 kJ/mol

C=CCC(=O)c1cccc(Cc2ccccc2)c1 + [H][H] (hydrogen) → c1ccc(Cc2ccccc2)cc1 (benzylbenzene) + C=CCC=O
Broken: C-C in C=CCC(=O)c1cccc(Cc2ccccc2)c1 410.0, H-H in [H][H] (hydrogen) 435.4
Formed: C-H in c1ccc(Cc2ccccc2)cc1 (benzylbenzene) 470.3, C-H in C=CCC=O 371.7
ΔH = 845.4 - 842.0 = 3.4 kJ/mol

C=CCC(=O)c1cccc(Cl)c1 + CCl (chloromethane) → C=CC (propene) + O=C(CCl)c1cccc(Cl)c1
Broken: C-C in C=CCC(=O)c1cccc(Cl)c1 395.0, C-Cl in CCl (chloromethane) 349.7
Formed: C-C in C=CC (propene) 423.0, C-Cl in O=C(CCl)c1cccc(Cl)c1 315.0
ΔH = 744.7 - 738.0 = 6.7 kJ/mol

C=CCC(=O)c1cccc(NC(C)=O)c1 + OO (hydrogen peroxide) → CC(=O)Nc1cccc(O)c1 + C=CCC(=O)O
Broken: C-C in C=CCC(=O)c1cccc(NC(C)=O)c1 411.6, O-O in OO (hydrogen peroxide) 209.5
Formed: C-O in CC(=O)Nc1cccc(O)c1 469.8, C-O in C=CCC(=O)O 456.6
ΔH = 621.1 - 926.4 = -305.3 kJ/mol

C=Cc1cccc(C(=O)CC(=O)OC)c1 + C (methane) → C=Cc1cccc(C)c1 + COC(=O)CC=O
Broken: C-C in C=Cc1cccc(C(=O)CC(=O)OC)c1 416.2, C-H in C (methane) 438.0
Formed: C-C in C=Cc1cccc(C)c1 431.4, C-H in COC(=O)CC=O 376.0
ΔH = 854.2 - 807.4 = 46.8 kJ/mol

C=Cc1cccc(C(=O)CC(C)C)c1 + ClCl (chlorine) → CCl (chloromethane) + C=Cc1cccc(C(=O)CC(C)Cl)c1
Broken: C-C in C=Cc1cccc(C(=O)CC(C)C)c1 369.9, Cl-Cl in ClCl (chlorine) 242.0
Formed: C-Cl in CCl (chloromethane) 349.7, C-Cl in C=Cc1cccc(C(=O)CC(C)Cl)c1 355.8
ΔH = 611.9 - 705.5 = -93.6 kJ/mol